Vibrations (computed, isolated molecules, harmonic)

**C#CCCC(=N)OCC(F)F, C7H9F2NO**

Vibrational wavenumbers, cm⁻¹: 25, 33, 55, 91, 104, 164, 221, 277, 325, 346, 368, 474, 480, 520, 569, 636, 650, 659, 693, 834, 842, 863, 921, 950, 1009, 1052, 1079, 1116, 1128, 1151, 1167, 1202, 1247, 1307, 1346, 1359, 1362, 1402, 1422, 1460, 1482, 1482, 1488, 1719, 2178, 3062, 3067, 3095, 3107, 3127, 3137, 3165, 3463, 3538
Zero-point energy: 4.217 eV
Entropy at 298.15 K (vibrations below 60 cm^-1 counted as 60): 448.3 J/(mol K)
Rotational constants (GHz): 1.584, 0.700, 0.599

**C#CCCC(=N)OCCF, C7H10FNO**

Vibrational wavenumbers, cm⁻¹: 23, 41, 70, 95, 142, 168, 240, 282, 330, 368, 448, 496, 522, 609, 647, 655, 691, 825, 841, 861, 890, 910, 981, 1014, 1052, 1087, 1095, 1138, 1152, 1200, 1246, 1281, 1325, 1351, 1358, 1392, 1424, 1443, 1480, 1482, 1488, 1511, 1713, 2178, 3062, 3067, 3067, 3084, 3108, 3127, 3135, 3150, 3463, 3532
Zero-point energy: 4.422 eV
Entropy at 298.15 K (vibrations below 60 cm^-1 counted as 60): 432.9 J/(mol K)
Rotational constants (GHz): 1.657, 0.954, 0.774

**C#CCCC(=N)OCN, C6H10N2O**

Vibrational wavenumbers, cm⁻¹: 41, 54, 101, 143, 168, 246, 278, 336, 391, 402, 483, 530, 616, 644, 651, 660, 797, 842, 851, 884, 919, 953, 1002, 1034, 1062, 1101, 1165, 1206, 1251, 1287, 1331, 1360, 1386, 1396, 1426, 1478, 1484, 1527, 1684, 1714, 2175, 3060, 3067, 3073, 3107, 3143, 3152, 3464, 3497, 3526, 3609
Zero-point energy: 4.324 eV
Entropy at 298.15 K (vibrations below 60 cm^-1 counted as 60): 410.0 J/(mol K)
Rotational constants (GHz): 2.112, 1.277, 1.026